# Calculated conformers (gas phase, atoms numbered as in the SMILES, hydrogens last, ±0.004 eV)

## C=CO[C@@H](/C=C\C1CCC1)C(C)(C)C

| conformer | shape | energy above the lowest (eV) |
| --- | --- | --- |
| 1 | C1-C2-O3-C4 -2°; C2-O3-C4-C5 77°; O3-C4-C5-C6 -139°; C5-C6-C7-C8 -123°; O3-C4-C11-C12 -64° | 0.000 |
| 2 | C1-C2-O3-C4 -1°; C2-O3-C4-C5 77°; O3-C4-C5-C6 -139°; C5-C6-C7-C8 138°; O3-C4-C11-C12 177° | 0.048 |
| 3 | C1-C2-O3-C4 -174°; C2-O3-C4-C5 70°; O3-C4-C5-C6 -137°; C5-C6-C7-C8 137°; O3-C4-C11-C12 175° | 0.057 |

## CC#C[C@@H]1C=C1CN

| conformer | shape | energy above the lowest (eV) |
| --- | --- | --- |
| 1 | C5-C6-C7-N8 3°; C6-C7-N8-H16 -57° | 0.000 |
| 2 | C5-C6-C7-N8 127°; C6-C7-N8-H16 -57° | 0.017 |
| 3 | C5-C6-C7-N8 3°; C6-C7-N8-H16 -178° | 0.041 |
| 4 | C5-C6-C7-N8 4°; C6-C7-N8-H16 63° | 0.052 |
| 5 | C5-C6-C7-N8 140°; C6-C7-N8-H16 58° | 0.063 |

## C(=N/Cc1ccccc1)/c1cccs1

| conformer | shape | energy above the lowest (eV) |
| --- | --- | --- |
| 1 | C1-N2-C3-C4 92°; N2-C3-C4-C5 -171°; N2-C1-C10-C11 -27° | 0.000 |
| 2 | C1-N2-C3-C4 93°; N2-C3-C4-C5 -164°; N2-C1-C10-C11 -29° | 0.001 |
| 3 | C1-N2-C3-C4 165°; N2-C3-C4-C5 -157°; N2-C1-C10-C11 17° | 0.015 |